Proton affinities of COc1ccc(C(O)C=CC(=O)C=O)cc1 (computed, gas phase, 298.15 K, machine-learned potential, ±3 kJ/mol):

ion formed,atom,proton affinity (kJ/mol)
COc1ccc(C(O)C=CC(=[OH+])C=O)cc1,O,870
COc1ccc(C(O)C=CC(=O)C=[OH+])cc1,O,798
C[OH+]c1ccc(C(O)C=CC(=O)C=O)cc1,O,784